**Tautomers (calculated, gas phase, 298.15 K, ±1.7 kJ/mol)**

| tautomer A | tautomer B | ΔH (A to B) (kJ/mol) | ΔG (A to B) (kJ/mol) |
| --- | --- | --- | --- |
| C#CC=C(O)N(C)CF | C#CCC(=O)N(C)CF | -57 | -59 |
| C#CC=C(O)N(C)CS | C#CCC(=O)N(C)CS | -56 | -58 |
| C#CCCN(C)C(=C)O | C#CCCN(C)C(C)=O | -101 | -105 |
| C#CCN(C)C(O)=CC | C#CCN(C)C(=O)CC | -97 | -99 |
| C#CCN(C)C(O)=CN | C#CCN(C)C(=O)CN | -90 | -95 |
| C#CCN(C)C(O)C=N | C#CCN(C)C(=O)CN | -82 | -88 |
| C#CCN(C)C(O)=CO | C#CCN(C)C(=O)CO | -101 | -103 |
| C#CCN(C)C(O)C=O | C#CCN(C)C(=O)CO | -72 | -74 |
| C#CCN(C)C(O)C=S | C#CCN(C)C(=O)CS | -108 | -113 |
| C#CCN(C)C(O)=CS | C#CCN(C)C(=O)CS | -68 | -73 |
| C=C(C)CN(C)C(=C)O | C=C(C)CN(C)C(C)=O | -101 | -104 |